## Deprotonation enthalpies, calculated (isolated molecules, 298.15 K, ±0.6 kcal/mol)

### O=C([SiH3])CCC(=O)c1ccc(Cl)cc1

| ion formed | atom | deprotonation enthalpy (kcal/mol) |
| --- | --- | --- |
| O=C([SiH3])[CH-]CC(=O)c1ccc(Cl)cc1 | C | 338.5 |

### O=CC(=O)CCC(=O)C(=O)O

| ion formed | atom | deprotonation enthalpy (kcal/mol) |
| --- | --- | --- |
| O=CC(=O)CCC(=O)C(=O)[O-] | O | 325.3 |
| O=CC(=O)C[CH-]C(=O)C(=O)O | C | 326.7 |